Computed reaction thermochemistry (isolated molecules, 298.15 K, ±3 kJ/mol):

reaction: ΔH (kJ/mol) | ΔG (kJ/mol)
FC(F)(F)OC1CCN=N1 + chlorine, ClCl ⇌ FC(F)(F)OC1(Cl)CCN=N1 + hydrogen chloride, Cl: -111.5 | -106.3
(4-nitrophenyl)cyclobutane, O=[N+]([O-])c1ccc(C2CCC2)cc1 + hydrogen, [H][H] ⇌ CCCCc1ccc([N+](=O)[O-])cc1: -143.0 | -114.2
CSCCCOC(C)=O + water, O ⇌ acetic acid, CC(=O)O + CSCCCO: 13.7 | 8.5